Conformers (calculated, isolated molecules, atoms numbered as in the SMILES, hydrogens last, ±0.004 eV):

C#Cc1occc1Cc1ccccc1

| conformer | shape | ΔE (eV) |
| --- | --- | --- |
| 1 | C6-C7-C8-C9 65°; C7-C8-C9-C10 62° | 0.000 |
| 2 | C6-C7-C8-C9 -62°; C7-C8-C9-C10 -69° | 0.001 |
| 3 | C6-C7-C8-C9 59°; C7-C8-C9-C10 71° | 0.002 |

CP(C)[C@@H]1CC[C@@H]2CCCC[C@H]21

| conformer | shape | ΔE (eV) |
| --- | --- | --- |
| 1 | C1-P2-C4-C5 -68°; C6 on C7 equatorial; C4 on C12 equatorial | 0.000 |
| 2 | C1-P2-C4-C5 165°; C6 on C7 equatorial; C4 on C12 equatorial | 0.051 |
| 3 | C1-P2-C4-C5 -167°; C6 on C7 equatorial; C4 on C12 equatorial | 0.084 |
| 4 | C1-P2-C4-C5 -67° | 0.238 |
| 5 | C1-P2-C4-C5 50° | 0.272 |

CP(C)[C@@H]1CC[C@H]2CCCC[C@@H]21

| conformer | shape | ΔE (eV) |
| --- | --- | --- |
| 1 | C1-P2-C4-C5 -64°; C6 on C7 equatorial; C4 on C12 equatorial | 0.000 |
| 2 | C1-P2-C4-C5 -54°; C6 on C7 equatorial; C4 on C12 equatorial | 0.051 |
| 3 | C1-P2-C4-C5 -180°; C6 on C7 equatorial; C4 on C12 equatorial | 0.163 |
| 4 | C1-P2-C4-C5 -161° | 0.255 |
| 5 | C1-P2-C4-C5 -155° | 0.321 |

CP(C)[C@@H]1CC[C@H]2CCCC[C@H]21

| conformer | shape | ΔE (eV) |
| --- | --- | --- |
| 1 | C1-P2-C4-C5 -68°; C6 on C7 axial; C4 on C12 equatorial | 0.000 |
| 2 | C1-P2-C4-C5 179°; C6 on C7 axial; C4 on C12 equatorial | 0.046 |
| 3 | C1-P2-C4-C5 55°; C6 on C7 axial; C4 on C12 equatorial | 0.056 |
| 4 | C1-P2-C4-C5 -172° | 0.112 |
| 5 | C1-P2-C4-C5 -169° | 0.153 |

FC(F)(F)c1ccc(BCBr)cc1

| conformer | shape | ΔE (eV) |
| --- | --- | --- |
| 1 | F1-C2-C5-C6 -159°; C7-C8-B9-C10 -2°; C8-B9-C10-Br11 93° | 0.000 |
| 2 | F1-C2-C5-C6 90°; C7-C8-B9-C10 0°; C8-B9-C10-Br11 -180° | 0.137 |

CS(=O)(=O)CC(=O)Cc1ccc(N)cc1

| conformer | shape | ΔE (eV) |
| --- | --- | --- |
| 1 | C1-S2-C5-C6 68°; S2-C5-C6-O7 -87°; C5-C6-C8-C9 62°; C6-C8-C9-C10 68°; C11-C12-N13-H25 157° | 0.000 |
| 2 | C1-S2-C5-C6 -68°; S2-C5-C6-O7 86°; C5-C6-C8-C9 -64°; C6-C8-C9-C10 -68°; C11-C12-N13-H25 26° | 0.001 |
| 3 | C1-S2-C5-C6 -66°; S2-C5-C6-O7 92°; C5-C6-C8-C9 -48°; C6-C8-C9-C10 -76°; C11-C12-N13-H25 157° | 0.003 |
| 4 | C1-S2-C5-C6 66°; S2-C5-C6-O7 -90°; C5-C6-C8-C9 -153°; C6-C8-C9-C10 -89°; C11-C12-N13-H25 -156° | 0.069 |